Calculated conformers (gas phase, atoms numbered as in the SMILES, hydrogens last, ±0.004 eV)

**C=C(C)[C@H](O)/C=C/C(=O)Oc1ccccc1**

| conformer | shape | energy above the lowest (eV) |
| --- | --- | --- |
| 1 | C1-C2-C4-O5 -120°; C2-C4-O5-H23 57°; C2-C4-C6-C7 121°; C6-C7-C8-O9 1°; C7-C8-O10-C11 179° | 0.000 |
| 2 | C1-C2-C4-O5 109°; C2-C4-O5-H23 -52°; C2-C4-C6-C7 125°; C6-C7-C8-O9 0°; C7-C8-O10-C11 -180° | 0.038 |
| 3 | C1-C2-C4-O5 -132°; C2-C4-O5-H23 178°; C2-C4-C6-C7 109°; C6-C7-C8-O9 -2°; C7-C8-O10-C11 179° | 0.038 |
| 4 | C1-C2-C4-O5 15°; C2-C4-O5-H23 53°; C2-C4-C6-C7 121°; C6-C7-C8-O9 -3°; C7-C8-O10-C11 -179° | 0.040 |
| 5 | C1-C2-C4-O5 109°; C2-C4-O5-H23 -52°; C2-C4-C6-C7 126°; C6-C7-C8-O9 -177°; C7-C8-O10-C11 -178° | 0.063 |

**CC(=O)NC(=O)CC(=O)CF**

| conformer | shape | energy above the lowest (eV) |
| --- | --- | --- |
| 1 | C1-C2-N4-C5 176°; C2-N4-C5-O6 -179°; N4-C5-C7-C8 -65°; C5-C7-C8-O9 -21°; C7-C8-C10-F11 14° | 0.000 |
| 2 | C1-C2-N4-C5 178°; C2-N4-C5-O6 178°; N4-C5-C7-C8 -171°; C5-C7-C8-O9 -116°; C7-C8-C10-F11 11° | 0.071 |
| 3 | C1-C2-N4-C5 -1°; C2-N4-C5-O6 0°; N4-C5-C7-C8 -166°; C5-C7-C8-O9 -119°; C7-C8-C10-F11 14° | 0.082 |
| 4 | C1-C2-N4-C5 -3°; C2-N4-C5-O6 0°; N4-C5-C7-C8 12°; C5-C7-C8-O9 -9°; C7-C8-C10-F11 5°; hydrogen bond N4-H···O9 1.91 Å | 0.084 |

**CC[Si@](C)(CC(=O)OC)[C@]1(C(F)F)CCCCN1**

| conformer | shape | energy above the lowest (eV) |
| --- | --- | --- |
| 1 | C1-C2-Si3-C4 -39°; C2-Si3-C5-C6 89°; Si3-C5-C6-O7 101°; C5-C6-O8-C9 177°; C2-Si3-C10-C11 -45°; Si3 on C10 equatorial; C11 on C10 axial | 0.000 |
| 2 | C1-C2-Si3-C4 57°; C2-Si3-C5-C6 -54°; Si3-C5-C6-O7 77°; C5-C6-O8-C9 175°; C2-Si3-C10-C11 25°; Si3 on C10 axial; C11 on C10 equatorial | 0.002 |
| 3 | C1-C2-Si3-C4 48°; C2-Si3-C5-C6 167°; Si3-C5-C6-O7 -72°; C5-C6-O8-C9 -179°; C2-Si3-C10-C11 34°; Si3 on C10 axial; C11 on C10 equatorial | 0.025 |
| 4 | C1-C2-Si3-C4 -16°; C2-Si3-C5-C6 -73°; Si3-C5-C6-O7 -106°; C5-C6-O8-C9 -179°; C2-Si3-C10-C11 -74°; Si3 on C10 equatorial; C11 on C10 axial | 0.038 |
| 5 | C1-C2-Si3-C4 39°; C2-Si3-C5-C6 47°; Si3-C5-C6-O7 -95°; C5-C6-O8-C9 -179°; C2-Si3-C10-C11 168°; Si3 on C10 equatorial; C11 on C10 axial | 0.049 |

**CC[Si@](C)(CC(=O)OC)[C@@]1(C(F)F)CCCCN1**

| conformer | shape | energy above the lowest (eV) |
| --- | --- | --- |
| 1 | C1-C2-Si3-C4 -55°; C2-Si3-C5-C6 -65°; Si3-C5-C6-O7 -90°; C5-C6-O8-C9 -177°; C2-Si3-C10-C11 -95°; Si3 on C10 equatorial; C11 on C10 axial; hydrogen bond N18-H···O7 2.21 Å | 0.000 |
| 2 | C1-C2-Si3-C4 164°; C2-Si3-C5-C6 150°; Si3-C5-C6-O7 86°; C5-C6-O8-C9 176°; C2-Si3-C10-C11 -75°; Si3 on C10 equatorial; C11 on C10 axial; hydrogen bond N18-H···O7 2.10 Å | 0.025 |
| 3 | C1-C2-Si3-C4 -63°; C2-Si3-C5-C6 160°; Si3-C5-C6-O7 -72°; C5-C6-O8-C9 -175°; C2-Si3-C10-C11 155°; Si3 on C10 equatorial; C11 on C10 axial | 0.053 |
| 4 | C1-C2-Si3-C4 58°; C2-Si3-C5-C6 87°; Si3-C5-C6-O7 79°; C5-C6-O8-C9 178°; C2-Si3-C10-C11 -49°; Si3 on C10 equatorial; C11 on C10 axial | 0.059 |
| 5 | C1-C2-Si3-C4 157°; C2-Si3-C5-C6 170°; Si3-C5-C6-O7 108°; C5-C6-O8-C9 179°; C2-Si3-C10-C11 43°; Si3 on C10 equatorial; C11 on C10 axial | 0.100 |